Conformers of O=C(Nc1nnon1)n1ccc(C(F)(F)F)c1 (calculated, gas phase, atoms numbered as in the SMILES, hydrogens last, from a machine-learned potential, ±0.4 kJ/mol)

conformer: shape, ΔE (kJ/mol)
1: O1-C2-N3-C4 -2°; C2-N3-C4-N5 174°; O1-C2-N9-C10 -11°; C11-C12-C13-F14 -58°, 0.0
2: O1-C2-N3-C4 2°; C2-N3-C4-N5 -171°; O1-C2-N9-C10 -167°; C11-C12-C13-F14 -61°, 0.3
3: O1-C2-N3-C4 -1°; C2-N3-C4-N5 -178°; O1-C2-N9-C10 2°; C11-C12-C13-F14 -179°, 0.4
4: O1-C2-N3-C4 0°; C2-N3-C4-N5 -50°; O1-C2-N9-C10 -14°; C11-C12-C13-F14 61°, 2.1
5: O1-C2-N3-C4 -133°; C2-N3-C4-N5 170°; O1-C2-N9-C10 18°; C11-C12-C13-F14 -58°, 7.6